**Calculated conformers (isolated molecules, atoms numbered as in the SMILES, hydrogens last, ±0.4 kJ/mol)**

**OCc1cc(C2CC2)on1**

conformer: shape | relative energy (kJ/mol)
1: H11-O1-C2-C3 -5°; O1-C2-C3-C4 -178°; C4-C5-C6-C7 144°; hydrogen bond O1-H···N10 2.10 Å | 0.00
2: H11-O1-C2-C3 -61°; O1-C2-C3-C4 -57°; C4-C5-C6-C7 9° | 3.34
3: H11-O1-C2-C3 8°; O1-C2-C3-C4 176°; C4-C5-C6-C7 76°; hydrogen bond O1-H···N10 2.10 Å | 3.95
4: H11-O1-C2-C3 -179°; O1-C2-C3-C4 43°; C4-C5-C6-C7 145° | 4.53
5: H11-O1-C2-C3 -178°; O1-C2-C3-C4 46°; C4-C5-C6-C7 -3° | 8.06

**OCc1cc(C2CCC2)on1**

1: H12-O1-C2-C3 -61°; O1-C2-C3-C4 -59°; C4-C5-C6-C7 129° | 0.00
2: H12-O1-C2-C3 -48°; O1-C2-C3-C4 -124°; C4-C5-C6-C7 -128° | 4.22
3: H12-O1-C2-C3 180°; O1-C2-C3-C4 -3°; C4-C5-C6-C7 128° | 6.69
4: H12-O1-C2-C3 -49°; O1-C2-C3-C4 -123°; C4-C5-C6-C7 -53° | 7.69

**OCc1cc(CF)on1**

1: H10-O1-C2-C3 -63°; O1-C2-C3-C4 -58°; C4-C5-C6-F7 -1° | 0.00
2: H10-O1-C2-C3 13°; O1-C2-C3-C4 175°; C4-C5-C6-F7 98°; hydrogen bond O1-H···N9 2.13 Å | 1.46
3: H10-O1-C2-C3 178°; O1-C2-C3-C4 -45°; C4-C5-C6-F7 -4° | 4.33

**OCc1cc(Cc2ccccc2)no1**

1: H15-O1-C2-C3 -58°; O1-C2-C3-C4 -113°; C4-C5-C6-C7 -60°; C5-C6-C7-C8 -62° | 0.00
2: H15-O1-C2-C3 65°; O1-C2-C3-C4 13°; C4-C5-C6-C7 -60°; C5-C6-C7-C8 -65° | 1.04
3: H15-O1-C2-C3 -56°; O1-C2-C3-C4 107°; C4-C5-C6-C7 -61°; C5-C6-C7-C8 118° | 3.41
4: H15-O1-C2-C3 179°; O1-C2-C3-C4 -1°; C4-C5-C6-C7 -61°; C5-C6-C7-C8 -64° | 3.83

**OCc1cc(Cc2ccccc2)on1**

1: H15-O1-C2-C3 -62°; O1-C2-C3-C4 -59°; C4-C5-C6-C7 0°; C5-C6-C7-C8 -90° | 0.00
2: H15-O1-C2-C3 -9°; O1-C2-C3-C4 -177°; C4-C5-C6-C7 0°; C5-C6-C7-C8 87°; hydrogen bond O1-H···N14 2.11 Å | 0.08
3: H15-O1-C2-C3 62°; O1-C2-C3-C4 56°; C4-C5-C6-C7 -96°; C5-C6-C7-C8 -64° | 2.90
4: H15-O1-C2-C3 0°; O1-C2-C3-C4 180°; C4-C5-C6-C7 99°; C5-C6-C7-C8 -113°; hydrogen bond O1-H···N14 2.09 Å | 3.65
5: H15-O1-C2-C3 -63°; O1-C2-C3-C4 -61°; C4-C5-C6-C7 111°; C5-C6-C7-C8 144° | 4.10

**OCc1cc(F)no1**

1: H9-O1-C2-C3 180°; O1-C2-C3-C4 0° | 0.00
2: H9-O1-C2-C3 -64°; O1-C2-C3-C4 -60° | 0.86
3: H9-O1-C2-C3 59°; O1-C2-C3-C4 -107° | 1.95